Geometry, calculated (isolated molecules, Å, at the energy minimum):

51
C16H28N2O2S2Si
S 3.7654 -0.1701 1.7824
S 1.7953 -1.1711 -3.4890
H -5.5360 0.2177 -0.6122
N 4.8255 1.0946 2.1666
H 3.6108 0.3339 -3.4895
H -2.8992 -1.8725 1.7968
O 1.8324 0.2507 0.0684
O -2.5913 0.6246 0.9880
H 0.0113 -2.1608 -2.3082
H -0.0465 2.5577 -1.5242
H -0.0035 -1.2697 3.5500
C -2.0716 -2.5252 1.5238
H 0.6430 -3.5055 0.1459
H -3.9394 1.9602 0.1765
C 3.4552 2.0509 0.6869
C -0.1062 -0.5612 2.7243
C 2.9110 0.0176 -2.7181
H 3.4820 -0.4800 -1.9323
C -1.6150 0.8360 -0.0244
H -1.9007 -3.2247 2.3446
N 4.5307 2.1612 1.5176
H 1.8260 -2.3672 0.8046
H -4.4914 -1.0509 0.0451
H -0.1647 1.5791 1.3683
C 2.8756 0.8027 0.6914
H 0.8336 -0.0142 2.6480
H -2.1147 1.2135 -0.9279
H 0.8867 -3.3939 1.8834
H 2.8600 1.9645 -1.8172
C -3.9152 0.9489 0.5972
H 1.4064 -1.9140 -1.2644
C -4.5048 -0.0493 -0.3812
Si -0.5183 -1.5357 1.1827
C -0.6315 1.8983 0.4382
C 2.1522 1.2149 -2.1730
C 1.1585 0.8869 -1.0594
H 3.1586 2.9139 0.1201
H -3.9466 -0.0666 -1.3173
H 1.1333 2.9077 -0.2841
H -1.6654 -1.1060 -0.8731
H -0.4073 0.2809 -2.3215
C 0.7836 -1.4469 -2.0210
H -2.3705 -3.1097 0.6509
H -4.4944 0.9605 1.5191
H -1.1770 2.8193 0.6495
C -0.9088 -0.4790 -0.3814
C 0.4254 2.1533 -0.6243
C 0.1343 -0.1763 -1.4833
C 0.8421 -2.8091 0.9612
H 1.5826 1.6720 -2.9841
H -0.9014 0.1378 2.9794
SMILES: CCO[C@H]1CC[C@]2(Oc3cnns3)CCSC[C@H]2[C@H]1[Si](C)(C)C

21
C10H8ClNO
C -1.0253 0.7198 3.0079
C -0.6347 1.9349 2.5550
C 0.3833 -1.8406 0.1507
N 0.4787 -0.9140 -2.4636
C 0.7140 -2.6948 -0.8847
H -0.6953 2.8654 3.0897
O -0.7958 -0.2361 2.0723
H -0.8912 1.7867 -1.2647
H 1.0039 -2.8186 -3.0165
C -0.1523 1.3095 -1.9002
C -0.1241 1.7222 1.2373
C -0.2459 0.3871 0.9850
H 0.3186 2.4550 0.5870
C 0.1642 -0.0847 -1.4629
H 0.3390 -2.1951 1.1699
C 0.7528 -2.1845 -2.1766
H 0.9383 -3.7347 -0.6995
Cl 1.3133 2.3483 -1.8577
H -1.4691 0.3804 3.9250
H -0.4795 1.2909 -2.9330
C 0.1070 -0.4969 -0.1207
SMILES: ClCc1ncccc1-c1ccco1